Computed reaction enthalpies from bond strengths (gas phase, 298.15 K, bond dissociation enthalpies in kJ/mol, from a machine-learned potential, ±2 kJ/mol)

C=CCC(C=O)=NO + hydrogen peroxide (OO) -> C=CCC(O)=NO + formic acid (O=CO); broken C-C in C=CCC(C=O)=NO 381, O-O in hydrogen peroxide (OO) 210; formed C-O in C=CCC(O)=NO 472, C-O in formic acid (O=CO) 457; ΔH 591 - 929 = -338 kJ/mol

[C-]#[N+]CS(C)(=O)=O + chlorine (ClCl) -> hydrogen chloride (Cl) + [C-]#[N+]CS(=O)(=O)CCl; broken H-C in [C-]#[N+]CS(C)(=O)=O 439, Cl-Cl in chlorine (ClCl) 242; formed H-Cl in hydrogen chloride (Cl) 431, C-Cl in [C-]#[N+]CS(=O)(=O)CCl 344; ΔH 681 - 775 = -94 kJ/mol